**Conformers (calculated, isolated molecules, atoms numbered as in the SMILES, hydrogens last, machine-learned potential, ±0.1 kcal/mol)**

O/N=C/c1[nH]nc(Cc2onnc2C(F)(F)F)c1Cl:

{"conformer": "1", "shape": "H20-O1-N2-C3 180°; N2-C3-C4-N5 0°; N6-C7-C8-C9 114°; C7-C8-C9-O10 -63°; N12-C13-C14-F15 -176°", "energy_above_the_lowest_kcal_per_mol": 0.00}
{"conformer": "2", "shape": "H20-O1-N2-C3 179°; N2-C3-C4-N5 0°; N6-C7-C8-C9 116°; C7-C8-C9-O10 -61°; N12-C13-C14-F15 -56°", "energy_above_the_lowest_kcal_per_mol": 0.03}
{"conformer": "3", "shape": "H20-O1-N2-C3 -180°; N2-C3-C4-N5 1°; N6-C7-C8-C9 11°; C7-C8-C9-O10 93°; N12-C13-C14-F15 -180°", "energy_above_the_lowest_kcal_per_mol": 0.47}
{"conformer": "4", "shape": "H20-O1-N2-C3 179°; N2-C3-C4-N5 0°; N6-C7-C8-C9 131°; C7-C8-C9-O10 127°; N12-C13-C14-F15 157°", "energy_above_the_lowest_kcal_per_mol": 0.48}
{"conformer": "5", "shape": "H20-O1-N2-C3 -180°; N2-C3-C4-N5 0°; N6-C7-C8-C9 -91°; C7-C8-C9-O10 -72°; N12-C13-C14-F15 63°", "energy_above_the_lowest_kcal_per_mol": 0.63}

O/N=C\c1[nH]nc(Cc2onnc2C(F)(F)F)c1Cl:

{"conformer": "1", "shape": "H20-O1-N2-C3 179°; N2-C3-C4-N5 0°; N6-C7-C8-C9 -114°; C7-C8-C9-O10 64°; N12-C13-C14-F15 55°; hydrogen bond N5-H···O1 2.10 Å", "energy_above_the_lowest_kcal_per_mol": 0.00}
{"conformer": "2", "shape": "H20-O1-N2-C3 180°; N2-C3-C4-N5 1°; N6-C7-C8-C9 17°; C7-C8-C9-O10 94°; N12-C13-C14-F15 59°; hydrogen bond N5-H···O1 2.10 Å", "energy_above_the_lowest_kcal_per_mol": 0.49}
{"conformer": "3", "shape": "H20-O1-N2-C3 -180°; N2-C3-C4-N5 0°; N6-C7-C8-C9 23°; C7-C8-C9-O10 -109°; N12-C13-C14-F15 -55°; hydrogen bond N5-H···O1 2.10 Å", "energy_above_the_lowest_kcal_per_mol": 0.58}

O/N=C/c1[nH]nnc1NCC1CCCC1:

{"conformer": "1", "shape": "H16-O1-N2-C3 180°; N2-C3-C4-N5 -178°; N7-C8-N9-C10 21°; C8-N9-C10-C11 69°; N9-C10-C11-C12 180°", "energy_above_the_lowest_kcal_per_mol": 0.00}
{"conformer": "2", "shape": "H16-O1-N2-C3 179°; N2-C3-C4-N5 -179°; N7-C8-N9-C10 24°; C8-N9-C10-C11 69°; N9-C10-C11-C12 62°", "energy_above_the_lowest_kcal_per_mol": 0.02}
{"conformer": "3", "shape": "H16-O1-N2-C3 -178°; N2-C3-C4-N5 179°; N7-C8-N9-C10 -23°; C8-N9-C10-C11 170°; N9-C10-C11-C12 178°", "energy_above_the_lowest_kcal_per_mol": 0.57}
{"conformer": "4", "shape": "H16-O1-N2-C3 -180°; N2-C3-C4-N5 -6°; N7-C8-N9-C10 117°; C8-N9-C10-C11 -59°; N9-C10-C11-C12 -178°", "energy_above_the_lowest_kcal_per_mol": 0.96}
{"conformer": "5", "shape": "H16-O1-N2-C3 178°; N2-C3-C4-N5 -179°; N7-C8-N9-C10 21°; C8-N9-C10-C11 -174°; N9-C10-C11-C12 66°", "energy_above_the_lowest_kcal_per_mol": 1.01}

O/N=C\c1[nH]nnc1NCC1CCCC1:

{"conformer": "1", "shape": "H16-O1-N2-C3 179°; N2-C3-C4-N5 -2°; N7-C8-N9-C10 19°; C8-N9-C10-C11 70°; N9-C10-C11-C12 63°; hydrogen bond N5-H···O1 2.12 Å", "energy_above_the_lowest_kcal_per_mol": 0.00}
{"conformer": "2", "shape": "H16-O1-N2-C3 180°; N2-C3-C4-N5 -2°; N7-C8-N9-C10 18°; C8-N9-C10-C11 70°; N9-C10-C11-C12 63°; hydrogen bond N5-H···O1 2.12 Å", "energy_above_the_lowest_kcal_per_mol": 0.03}
{"conformer": "3", "shape": "H16-O1-N2-C3 -180°; N2-C3-C4-N5 -3°; N7-C8-N9-C10 13°; C8-N9-C10-C11 -180°; N9-C10-C11-C12 178°; hydrogen bond N5-H···O1 2.13 Å", "energy_above_the_lowest_kcal_per_mol": 0.44}
{"conformer": "4", "shape": "H16-O1-N2-C3 180°; N2-C3-C4-N5 0°; N7-C8-N9-C10 146°; C8-N9-C10-C11 -53°; N9-C10-C11-C12 -178°; hydrogen bond N5-H···O1 2.08 Å", "energy_above_the_lowest_kcal_per_mol": 0.55}
{"conformer": "5", "shape": "H16-O1-N2-C3 -180°; N2-C3-C4-N5 3°; N7-C8-N9-C10 -15°; C8-N9-C10-C11 177°; N9-C10-C11-C12 -61°; hydrogen bond N5-H···O1 2.12 Å", "energy_above_the_lowest_kcal_per_mol": 0.61}

O/N=C/c1c(C(F)(F)F)ccc2ncccc12:

{"conformer": "1", "shape": "H18-O1-N2-C3 177°; N2-C3-C4-C5 144°; C4-C5-C6-F7 -174°", "energy_above_the_lowest_kcal_per_mol": 0.00}
{"conformer": "2", "shape": "H18-O1-N2-C3 -179°; N2-C3-C4-C5 -73°; C4-C5-C6-F7 -42°", "energy_above_the_lowest_kcal_per_mol": 1.83}

O/N=C\c1c(CN[C@@H]2CCC[C@](O)(Br)C2)cnc2snc(Cl)c12:

{"conformer": "1", "shape": "H24-O1-N2-C3 -177°; N2-C3-C4-C5 -64°; C4-C5-C6-N7 119°; C5-C6-N7-C8 -177°; C6-N7-C8-C9 -167°; N7 on C8 equatorial; O13 on C12 axial; Br14 on C12 equatorial", "energy_above_the_lowest_kcal_per_mol": 0.00}
{"conformer": "2", "shape": "H24-O1-N2-C3 176°; N2-C3-C4-C5 64°; C4-C5-C6-N7 -119°; C5-C6-N7-C8 -180°; C6-N7-C8-C9 -70°; N7 on C8 equatorial; O13 on C12 axial; Br14 on C12 equatorial", "energy_above_the_lowest_kcal_per_mol": 0.39}
{"conformer": "3", "shape": "H24-O1-N2-C3 -177°; N2-C3-C4-C5 -105°; C4-C5-C6-N7 -71°; C5-C6-N7-C8 -176°; C6-N7-C8-C9 -75°; N7 on C8 equatorial; O13 on C12 axial; Br14 on C12 equatorial", "energy_above_the_lowest_kcal_per_mol": 0.85}
{"conformer": "4", "shape": "H24-O1-N2-C3 -176°; N2-C3-C4-C5 -62°; C4-C5-C6-N7 -135°; C5-C6-N7-C8 -179°; C6-N7-C8-C9 -161°; N7 on C8 equatorial; O13 on C12 axial; Br14 on C12 equatorial", "energy_above_the_lowest_kcal_per_mol": 1.37}
{"conformer": "5", "shape": "H24-O1-N2-C3 -175°; N2-C3-C4-C5 -65°; C4-C5-C6-N7 116°; C5-C6-N7-C8 176°; C6-N7-C8-C9 53°; N7 on C8 equatorial; O13 on C12 axial; Br14 on C12 equatorial", "energy_above_the_lowest_kcal_per_mol": 1.78}